## Tautomeric equilibria (computed, isolated molecules, 298.15 K, ±0.6 kcal/mol)

tautomer A	tautomer B	ΔH (A to B) (kcal/mol)	ΔG (A to B) (kcal/mol)
CC(=O)CC1COC(=O)C1C(F)F	C=C(O)CC1COC(=O)C1C(F)F	11.9	12.8
CC(=O)CC1COC(=O)C1C(F)F	CC(O)=CC1COC(=O)C1C(F)F	10.5	11.2
CC(=O)CC1COC(=O)C1C(F)F	CC(=O)CC1COC(O)=C1C(F)F	20.8	20.2
CC(=O)CC1COC(=O)C1C(F)F	CC(O)=CC1COC(O)=C1C(F)F	32.9	33.1